Proton affinities of OCc1cc(S)nc(Cl)n1 (calculated, isolated molecules, 298.15 K, machine-learned potential, ±2 kJ/mol):

ion formed              atom  proton affinity (kJ/mol)
OCc1cc(S)nc(Cl)[nH+]1   N     912.5
OCc1cc(S)[nH+]c(Cl)n1   N     886.5
OCc1cc([SH2+])nc(Cl)n1  S     743.5